Reaction enthalpies from bond strengths (computed, isolated molecules, 298.15 K, bond dissociation enthalpies in kJ/mol, from a machine-learned potential, ±2 kJ/mol):

C=CC(OC#N)C(C)C + OO → C=CC(O)OC#N + CC(C)O
Broken: C-C in C=CC(OC#N)C(C)C 322.2, O-O in OO 209.5
Formed: C-O in C=CC(O)OC#N 367.0, C-O in CC(C)O 398.9
ΔH = 531.7 - 765.9 = -234.2 kJ/mol

O=CCC#CCBr + CCl → C + O=CC(Cl)C#CCBr
Broken: H-C in O=CCC#CCBr 345.5, C-Cl in CCl 349.7
Formed: H-C in C 438.0, C-Cl in O=CC(Cl)C#CCBr 257.9
ΔH = 695.2 - 695.9 = -0.7 kJ/mol

CC(CC1CC1)C(N)=O + S → CC(S)C(N)=O + CC1CC1
Broken: C-C in CC(CC1CC1)C(N)=O 335.7, S-H in S 380.5
Formed: C-S in CC(S)C(N)=O 285.1, C-H in CC1CC1 412.2
ΔH = 716.2 - 697.3 = 18.9 kJ/mol